Computed electron affinities of radicals (gas phase, 298.15 K, ±0.6 kcal/mol)

radical: anion, electron affinity (kcal/mol)
[CH2]S(=O)(=O)c1ccc2ccc(CO)cc2n1: [CH2-]S(=O)(=O)c1ccc2ccc(CO)cc2n1, 58.6
CS(=O)(=O)c1ccc2ccc(C[O])cc2n1: CS(=O)(=O)c1ccc2ccc(C[O-])cc2n1, 61.0
[CH2]S(=O)(=O)c1ccc2ccc(CO)nc2c1: [CH2-]S(=O)(=O)c1ccc2ccc(CO)nc2c1, 60.9
CS(=O)(=O)c1ccc2ccc(C[O])nc2c1: CS(=O)(=O)c1ccc2ccc(C[O-])nc2c1, 59.8
[CH2]S(=O)(=O)c1ccc2ccc(Cl)nc2c1: [CH2-]S(=O)(=O)c1ccc2ccc(Cl)nc2c1, 61.6
[CH2]S(=O)(=O)c1ccc2ccc(F)cc2n1: [CH2-]S(=O)(=O)c1ccc2ccc(F)cc2n1, 60.0